Conformers of C1CC[C@@H]2[C@@H](C1)C[C@H]1NCCC[C@H]21 (calculated, gas phase, atoms numbered as in the SMILES, hydrogens last, ±0.1 kcal/mol)

| conformer | shape | ΔE (kcal/mol) |
| --- | --- | --- |
| 1 | differs in other angles | 0.00 |
| 2 | differs in other angles | 1.53 |
| 3 | differs in other angles | 5.20 |